Bond strengths (computed, isolated molecules, 298.15 K, ±2 kJ/mol)

C=CC1CCCC1C=O

bond: radicals formed; bond dissociation enthalpy (kJ/mol)
- C-C: C=CC1[CH]CCC1 + [CH]=O; 338
- C-H: C=C[C]1CCCC1C=O + [H]; 342
- C-H: C=CC1CCC[C]1C=O + [H]; 363
- C-H: C=CC1CCCC1[C]=O + [H]; 375
- C-H: C=CC1C[CH]CC1C=O + [H]; 405
- C-H: C=CC1CC[CH]C1C=O + [H]; 406
- C-C: [CH]=C + O=CC1[CH]CCC1; 409
- C-H: C=CC1[CH]CCC1C=O + [H]; 412
- C-H: C=[C]C1CCCC1C=O + [H]; 452
- C-H: [CH]=CC1CCCC1C=O + [H]; 466

CC(C)(C)CNCS

- C-S: [CH2]NCC(C)(C)C + [SH]; 289
- C-N: CC(C)(C)C[NH] + [CH2]S; 325
- C-C: C[C](C)C + [CH2]NCS; 334
- C-N: [CH2]C(C)(C)C + [NH]CS; 353
- S-H: CC(C)(C)CNC[S] + [H]; 365
- C-C: [CH3] + C[C](C)CNCS; 365
- C-H: CC(C)(C)CN[CH]S + [H]; 376
- C-H: CC(C)(C)[CH]NCS + [H]; 393
- N-H: CC(C)(C)C[N]CS + [H]; 396
- C-H: [CH2]C(C)(C)CNCS + [H]; 426

Oc1ccsn1

- O-H: [O]c1ccsn1 + [H]; 383
- C-O: [OH] + [c]1ccsn1; 479
- C-H: Oc1c[c]sn1 + [H]; 489
- C-H: Oc1[c]csn1 + [H]; 493

Cc1nccc(CN)n1

- C-H: Cc1nccc([CH]N)n1 + [H]; 316
- C-N: [CH2]c1ccnc(C)n1 + [NH2]; 317
- C-C: Cc1n[c]ccn1 + [CH2]N; 384
- C-H: [CH2]c1nccc(CN)n1 + [H]; 387
- N-H: Cc1nccc(C[NH])n1 + [H]; 417
- C-C: [CH3] + NCc1ccn[c]n1; 427
- C-H: Cc1n[c]cc(CN)n1 + [H]; 444
- C-H: Cc1nc[c]c(CN)n1 + [H]; 478

CSCN(C=O)CCl

- C-S: C[S] + [CH2]N(C=O)CCl; 290
- C-S: [CH3] + O=CN(C[S])CCl; 316
- C-Cl: [CH2]N(C=O)CSC + [Cl]; 331
- C-N: [CH2]SC + O=C[N]CCl; 380
- C-N: CSC[N]C=O + [CH2]Cl; 387
- C-H: CS[CH]N(C=O)CCl + [H]; 396
- C-H: [CH2]SCN(C=O)CCl + [H]; 397
- C-N: CSC[N]CCl + [CH]=O; 397
- C-H: CSCN([C]=O)CCl + [H]; 397
- C-H: CSCN([CH]Cl)C=O + [H]; 406

CSC1C=C1Br

- C-S: [CH3] + [S]C1C=C1Br; 299
- C-S: C[S] + BrC1=C[CH]1; 310
- C-Br: CSC1[C]=C1 + [Br]; 312
- C-H: [CH2]SC1C=C1Br + [H]; 393
- C-H: CS[C]1C=C1Br + [H]; 398
- C-H: CSC1[C]=C1Br + [H]; 451

FC(F)C=CC1CCC1

- C-H: FC(F)C=C[C]1CCC1 + [H]; 354
- C-H: F[C](F)C=CC1CCC1 + [H]; 381
- C-H: FC(F)C=CC1C[CH]C1 + [H]; 420
- C-H: FC(F)C=CC1[CH]CC1 + [H]; 421
- C-C: [CH]=CC(F)F + [CH]1CCC1; 434
- C-F: [F] + F[CH]C=CC1CCC1; 441
- C-C: F[CH]F + [CH]=CC1CCC1; 443
- C-H: FC(F)C=[C]C1CCC1 + [H]; 455
- C-H: FC(F)[C]=CC1CCC1 + [H]; 471

NCc1cocc1CN

- C-N: [NH2] + [CH2]c1cocc1CN; 316
- C-H: N[CH]c1cocc1CN + [H]; 348
- N-H: [NH]Cc1cocc1CN + [H]; 422
- C-C: [CH2]N + NCc1[c]coc1; 436
- C-H: NCc1[c]occ1CN + [H]; 499